Computed geometry of CS(=O)(=O)[C@H]1C[C@H](F)OC1=O, C5H7FO4S (isolated molecules, Å, at the energy minimum)

18
C5H7FO4S
H -3.10 1.17 0.48
F -1.99 2.54 -0.44
H 0.61 0.95 -0.95
H -1.63 0.46 -1.75
O 0.02 -2.11 0.64
C -2.06 1.32 0.18
H 2.90 -0.48 -0.53
O 0.85 0.98 1.90
C -0.03 0.91 1.10
O -1.28 1.38 1.34
O 0.71 -1.73 -1.72
H 2.39 -0.69 1.18
C 0.01 0.32 -0.30
C 2.39 -1.12 0.18
C -1.45 0.26 -0.70
H -1.88 -0.71 -0.44
S 0.72 -1.33 -0.34
H 2.82 -2.12 0.17

Rotational constants (GHz): 1.813, 0.734, 0.617